**Calculated vibrations (isolated molecules, harmonic)**

O=S(=O)(NC1CCCCCCC1)[C@@H]1C[C@@H]2[C@@H](OC(F)(F)F)OC[C@@H]21, C15H24F3NO4S:

Vibrational wavenumbers, cm⁻¹: 14, 16, 19, 33, 41, 52, 62, 105, 110, 141, 174, 183, 205, 206, 232, 243, 256, 261, 286, 298, 340, 355, 367, 371, 392, 419, 435, 460, 464, 496, 521, 533, 547, 576, 606, 629, 634, 668, 686, 722, 725, 760, 780, 787, 794, 822, 868, 875, 877, 882, 891, 911, 931, 963, 969, 976, 994, 1003, 1019, 1022, 1032, 1048, 1055, 1083, 1087, 1104, 1113, 1128, 1137, 1144, 1152, 1155, 1170, 1179, 1200, 1204, 1219, 1228, 1238, 1241, 1262, 1264, 1271, 1282, 1291, 1298, 1306, 1313, 1316, 1317, 1334, 1348, 1363, 1363, 1374, 1375, 1389, 1392, 1395, 1401, 1403, 1406, 1413, 1417, 1458, 1480, 1485, 1491, 1493, 1499, 1501, 1512, 1522, 1526, 3013, 3022, 3025, 3028, 3038, 3038, 3049, 3054, 3058, 3062, 3064, 3071, 3075, 3079, 3083, 3085, 3091, 3099, 3121, 3133, 3143, 3155, 3157, 3566
Zero-point energy: 250.9 kcal/mol
Entropy at 298.15 K (vibrations below 60 cm^-1 counted as 60): 657.9 J/(mol K)
Rotational constants (GHz): 0.785, 0.074, 0.072

O=S(=O)(NC1CCCCCCC1)[C@@H]1C[C@@H]2[C@@H](OC(F)(F)F)OC[C@H]21, C15H24F3NO4S:

Vibrational wavenumbers, cm⁻¹: 16, 20, 22, 34, 47, 60, 70, 99, 127, 132, 172, 177, 188, 211, 214, 242, 262, 269, 273, 299, 317, 331, 347, 367, 377, 428, 442, 450, 465, 493, 507, 523, 538, 551, 579, 604, 623, 636, 659, 683, 690, 735, 777, 809, 819, 828, 859, 877, 887, 890, 898, 906, 940, 946, 971, 975, 978, 995, 1014, 1032, 1043, 1078, 1081, 1094, 1097, 1108, 1123, 1133, 1141, 1149, 1156, 1166, 1168, 1180, 1199, 1206, 1209, 1227, 1234, 1244, 1249, 1270, 1280, 1288, 1292, 1301, 1303, 1311, 1318, 1320, 1330, 1354, 1358, 1370, 1380, 1385, 1392, 1395, 1397, 1400, 1407, 1417, 1430, 1455, 1466, 1484, 1487, 1491, 1494, 1497, 1499, 1512, 1525, 1529, 3013, 3020, 3026, 3026, 3030, 3034, 3042, 3043, 3049, 3053, 3062, 3064, 3066, 3072, 3075, 3083, 3087, 3093, 3096, 3102, 3115, 3130, 3172, 3572
Zero-point energy: 250.5 kcal/mol
Entropy at 298.15 K (vibrations below 60 cm^-1 counted as 60): 662.5 J/(mol K)
Rotational constants (GHz): 0.403, 0.091, 0.081

O=S(=O)(NC1CCCCCCC1)[C@@H]1C[C@@H]2[C@H](OC(F)(F)F)OC[C@H]21, C15H24F3NO4S:

Vibrational wavenumbers, cm⁻¹: 16, 17, 27, 36, 56, 60, 78, 106, 113, 130, 156, 171, 180, 196, 223, 256, 270, 294, 304, 327, 330, 340, 348, 359, 382, 417, 434, 460, 484, 490, 501, 521, 526, 545, 582, 590, 622, 641, 642, 691, 726, 740, 750, 781, 816, 844, 866, 875, 877, 889, 897, 918, 947, 956, 970, 971, 988, 1005, 1018, 1023, 1026, 1037, 1076, 1093, 1108, 1116, 1117, 1133, 1143, 1148, 1152, 1159, 1165, 1176, 1196, 1208, 1211, 1230, 1237, 1245, 1251, 1262, 1274, 1275, 1295, 1298, 1304, 1312, 1320, 1324, 1337, 1353, 1360, 1376, 1380, 1382, 1393, 1394, 1402, 1405, 1410, 1418, 1427, 1445, 1466, 1484, 1490, 1491, 1495, 1496, 1502, 1512, 1518, 1526, 3012, 3014, 3019, 3020, 3031, 3034, 3044, 3053, 3059, 3066, 3066, 3067, 3072, 3075, 3078, 3085, 3094, 3097, 3102, 3104, 3135, 3139, 3170, 3566
Zero-point energy: 250.6 kcal/mol
Entropy at 298.15 K (vibrations below 60 cm^-1 counted as 60): 658.0 J/(mol K)
Rotational constants (GHz): 0.288, 0.166, 0.126

Cc1ccc(COCCO)cc1, C10H14O2:

Vibrational wavenumbers, cm⁻¹: 21, 27, 36, 56, 118, 148, 203, 274, 305, 316, 377, 396, 413, 424, 474, 531, 606, 650, 714, 764, 817, 851, 853, 856, 920, 960, 988, 1001, 1018, 1039, 1056, 1065, 1099, 1129, 1138, 1153, 1199, 1232, 1235, 1247, 1273, 1292, 1328, 1345, 1385, 1394, 1414, 1418, 1444, 1448, 1496, 1499, 1503, 1507, 1514, 1555, 1626, 1666, 2996, 3005, 3020, 3039, 3050, 3092, 3106, 3110, 3128, 3166, 3169, 3183, 3189, 3821
Zero-point energy: 139.9 kcal/mol
Entropy at 298.15 K (vibrations below 60 cm^-1 counted as 60): 464.7 J/(mol K)
Rotational constants (GHz): 2.422, 0.391, 0.376

C=C(C)NC(=O)NC(F)F, C5H8F2N2O:

Vibrational wavenumbers, cm⁻¹: 35, 43, 78, 103, 139, 197, 259, 330, 382, 440, 495, 505, 538, 553, 575, 625, 689, 756, 765, 889, 912, 990, 1031, 1075, 1084, 1092, 1118, 1217, 1275, 1314, 1389, 1421, 1427, 1453, 1488, 1497, 1508, 1563, 1707, 1778, 3038, 3102, 3152, 3175, 3187, 3268, 3600, 3626
Zero-point energy: 87.0 kcal/mol
Entropy at 298.15 K (vibrations below 60 cm^-1 counted as 60): 427.5 J/(mol K)
Rotational constants (GHz): 2.318, 0.711, 0.625

C/C=C/c1cccc(P(C)C)c1, C11H15P:

Vibrational wavenumbers, cm⁻¹: 22, 36, 98, 106, 126, 186, 195, 199, 207, 241, 266, 287, 297, 372, 407, 427, 443, 562, 624, 684, 703, 705, 723, 779, 826, 831, 884, 889, 915, 924, 930, 967, 971, 989, 996, 1014, 1066, 1107, 1124, 1134, 1190, 1237, 1291, 1316, 1327, 1332, 1347, 1349, 1417, 1448, 1465, 1467, 1477, 1479, 1488, 1499, 1511, 1616, 1637, 1710, 3028, 3030, 3030, 3091, 3115, 3115, 3118, 3128, 3129, 3134, 3154, 3169, 3176, 3178, 3194
Zero-point energy: 142.5 kcal/mol
Entropy at 298.15 K (vibrations below 60 cm^-1 counted as 60): 481.9 J/(mol K)
Rotational constants (GHz): 1.460, 0.406, 0.347